**Reaction thermochemistry, computed (gas phase, 298.15 K, ±2 kJ/mol)**

| reaction | type | ΔH (kJ/mol) |
| --- | --- | --- |
| CC(N)S + Cc1cccs1 → NC(S)Cc1cccs1 + C | reverse of the exchange of groups with methane | -14.9 |
| NC(S)(Cl)Cc1cccs1 + Cl → NC(S)Cc1cccs1 + ClCl | reverse of the chlorination of a saturated carbon | 133.0 |
| NC(S)Cc1sccc1Cl + Cl → NC(S)Cc1cccs1 + ClCl | reverse of the chlorination of the aromatic ring | 117.4 |
| NC(S)Cc1ccc([N+](=O)[O-])s1 + O → NC(S)Cc1cccs1 + O[N+](=O)[O-] | reverse of the nitration of the aromatic ring with nitric acid | 109.4 |
| CC(N)CBr + CN → NCC(N)CBr + C | reverse of the exchange of groups with methane | -21.3 |
| NCC(N)CCl + Br → NCC(N)CBr + Cl | reverse of the exchange of bromine for chlorine | -9.4 |
| NC(Cl)C(N)CBr + Cl → NCC(N)CBr + ClCl | reverse of the chlorination of a saturated carbon | 149.8 |
| CCN + NCCBr → NCC(N)CBr + C | reverse of the exchange of groups with methane | -28.1 |